Computed vibrations (gas phase, harmonic)

C[Si](C)(C)OCCc1ccccc1, C11H18OSi

Frequencies (harmonic, cm-1): 19, 49, 59, 80, 111, 141, 158, 168, 177, 187, 212, 217, 247, 294, 320, 356, 411, 415, 502, 571, 618, 629, 670, 689, 698, 711, 732, 763, 766, 777, 783, 859, 864, 868, 875, 916, 948, 979, 987, 1004, 1020, 1050, 1056, 1109, 1152, 1172, 1199, 1220, 1235, 1287, 1288, 1290, 1295, 1336, 1361, 1371, 1414, 1454, 1457, 1460, 1466, 1468, 1476, 1482, 1488, 1518, 1534, 1632, 1654, 3002, 3025, 3026, 3030, 3042, 3059, 3099, 3103, 3107, 3113, 3114, 3116, 3120, 3166, 3177, 3187, 3195, 3206
Zero-point energy: 165.4 kcal/mol
Entropy at 298.15 K (vibrations below 60 cm^-1 counted as 60): 519.8 J/(mol K)
Rotational constants (GHz): 1.132, 0.478, 0.426

C[Si](C)(C)OCN(c1nn[nH]n1)S(=O)(=O)c1ncsn1, C7H13N7O3S2Si

Frequencies (harmonic, cm-1): 25, 32, 39, 55, 57, 67, 70, 118, 138, 146, 155, 165, 173, 184, 188, 202, 220, 256, 271, 295, 308, 326, 326, 347, 387, 419, 481, 507, 563, 597, 606, 642, 669, 675, 677, 696, 697, 728, 729, 766, 773, 775, 778, 817, 854, 867, 869, 870, 874, 894, 943, 1028, 1054, 1111, 1146, 1160, 1167, 1198, 1201, 1243, 1276, 1284, 1288, 1295, 1308, 1337, 1383, 1386, 1436, 1454, 1457, 1460, 1462, 1466, 1470, 1481, 1492, 1500, 1516, 1566, 3026, 3027, 3028, 3078, 3103, 3104, 3111, 3114, 3128, 3128, 3145, 3233, 3660
Zero-point energy: 147.0 kcal/mol
Entropy at 298.15 K (vibrations below 60 cm^-1 counted as 60): 640.1 J/(mol K)
Rotational constants (GHz): 0.309, 0.291, 0.213

C[Si](C)(C)OCc1cncs1, C7H13NOSSi

Frequencies (harmonic, cm-1): 35, 49, 57, 124, 144, 150, 171, 181, 192, 203, 229, 259, 288, 316, 408, 514, 608, 611, 649, 674, 687, 692, 702, 733, 765, 767, 777, 817, 865, 870, 882, 888, 891, 1011, 1118, 1141, 1213, 1254, 1288, 1291, 1293, 1296, 1348, 1401, 1448, 1455, 1458, 1460, 1468, 1469, 1477, 1513, 1564, 3022, 3025, 3026, 3032, 3086, 3106, 3108, 3111, 3116, 3116, 3120, 3216, 3230
Zero-point energy: 119.3 kcal/mol
Entropy at 298.15 K (vibrations below 60 cm^-1 counted as 60): 487.2 J/(mol K)
Rotational constants (GHz): 1.605, 0.514, 0.500

C[Si](C)(C)OCc1ncc[nH]1, C7H14N2OSi

Frequencies (harmonic, cm-1): 12, 27, 73, 76, 135, 156, 158, 163, 189, 192, 231, 232, 288, 316, 405, 579, 626, 656, 672, 686, 693, 701, 720, 735, 763, 774, 809, 867, 870, 872, 905, 932, 992, 1044, 1088, 1126, 1141, 1176, 1262, 1283, 1293, 1293, 1298, 1377, 1410, 1456, 1459, 1460, 1468, 1469, 1478, 1497, 1518, 1523, 1598, 3020, 3029, 3030, 3034, 3059, 3109, 3112, 3116, 3116, 3118, 3122, 3261, 3289, 3677
Zero-point energy: 129.1 kcal/mol
Entropy at 298.15 K (vibrations below 60 cm^-1 counted as 60): 489.7 J/(mol K)
Rotational constants (GHz): 2.211, 0.444, 0.419

C[Si](C)(C)OCn1nnc(SCF)n1, C6H13FN4OSSi

Frequencies (harmonic, cm-1): 19, 26, 41, 69, 81, 104, 131, 142, 169, 171, 176, 198, 209, 224, 240, 278, 300, 314, 380, 437, 465, 519, 609, 679, 690, 696, 707, 721, 741, 750, 769, 776, 790, 872, 876, 883, 962, 1026, 1048, 1055, 1079, 1182, 1220, 1256, 1280, 1294, 1296, 1300, 1324, 1367, 1380, 1397, 1434, 1455, 1458, 1460, 1462, 1469, 1470, 1476, 1479, 1512, 3026, 3029, 3035, 3068, 3090, 3109, 3110, 3114, 3118, 3119, 3123, 3141, 3168
Zero-point energy: 128.2 kcal/mol
Entropy at 298.15 K (vibrations below 60 cm^-1 counted as 60): 555.2 J/(mol K)
Rotational constants (GHz): 1.054, 0.282, 0.262

C[Si](C)(C)O/N=C(\Br)c1nnns1, C5H9BrN4OSSi

Frequencies (harmonic, cm-1): 22, 35, 48, 50, 119, 127, 135, 139, 148, 154, 187, 194, 219, 264, 267, 289, 348, 389, 508, 573, 608, 633, 642, 665, 681, 702, 708, 736, 758, 772, 786, 867, 876, 878, 904, 965, 1040, 1065, 1260, 1294, 1295, 1300, 1301, 1453, 1459, 1459, 1466, 1466, 1478, 1481, 1603, 3033, 3034, 3036, 3116, 3117, 3120, 3124, 3124, 3126
Zero-point energy: 92.4 kcal/mol
Entropy at 298.15 K (vibrations below 60 cm^-1 counted as 60): 544.3 J/(mol K)
Rotational constants (GHz): 0.641, 0.301, 0.219